Bond lengths and angles of CCc1ccc(/C=N\C2CCCCC2)c(B(O)O)c1, calculated (isolated molecules, atoms numbered as in the SMILES, hydrogens last)

bond: length (Å)
- C1-C2: 1.520
- C2-C3: 1.510
- C3:C4: 1.391
- C4:C5: 1.392
- C5:C6: 1.391
- C6-C7: 1.492
- C7=N8: 1.275
- N8-C9: 1.458
- C9-C10: 1.526
- C10-C11: 1.525
- C11-C12: 1.525
- C12-C13: 1.525
- C13-C14: 1.525
- C6:C15: 1.408
- C15-B16: 1.582
- B16-O17: 1.364
- B16-O18: 1.358
- C15:C19: 1.398
- C19:C3: 1.396
- C14-C9: 1.525
- C1-H20: 1.088
- C1-H21: 1.090
- C1-H22: 1.089
- C2-H23: 1.092
- C2-H24: 1.093
- C4-H25: 1.081
- C5-H26: 1.083
- C7-H27: 1.090
- C9-H28: 1.097
- C10-H29: 1.093
- C10-H30: 1.093
- C11-H31: 1.094
- C11-H32: 1.091
- C12-H33: 1.094
- C12-H34: 1.091
- C13-H35: 1.094
- C13-H36: 1.091
- C14-H37: 1.092
- C14-H38: 1.093
- O17-H39: 0.956
- O18-H40: 0.959
- C19-H41: 1.086

angle: value (degrees)
- C1-C2-C3: 115.4
- C2-C3-C4: 122.9
- C2-C3-C19: 119.3
- C4-C3-C19: 117.7
- C3-C4-C5: 120.5
- C4-C5-C6: 120.9
- C5-C6-C7: 119.0
- C5-C6-C15: 120.1
- C7-C6-C15: 120.9
- C6-C7-N8: 127.1
- C7-N8-C9: 119.7
- N8-C9-C10: 108.5
- N8-C9-C14: 108.9
- C10-C9-C14: 110.4